## Bond dissociation enthalpies, computed (isolated molecules, 298.15 K, ±0.5 kcal/mol)

### COC(=O)CC(=O)SCS(C)(=O)=O

bond,radicals formed,bond dissociation enthalpy (kcal/mol)
C-O,[CH3] + CS(=O)(=O)CSC(=O)CC([O])=O,90.6
C-O,C[O] + CS(=O)(=O)CSC(=O)C[C]=O,101.2
C-C,CO[C]=O + [CH2]C(=O)SCS(C)(=O)=O,87.2
C-C,[CH2]C(=O)OC + CS(=O)(=O)CS[C]=O,79.7
C-S,COC(=O)C[C]=O + CS(=O)(=O)C[S],78.0
C-S,COC(=O)CC(=O)[S] + [CH2]S(C)(=O)=O,79.9
C-S,[CH2]SC(=O)CC(=O)OC + C[S](=O)=O,66.4
C-S,COC(=O)CC(=O)SC[S](=O)=O + [CH3],74.7
C-H,[CH2]OC(=O)CC(=O)SCS(C)(=O)=O + [H],100.4
C-H,COC(=O)[CH]C(=O)SCS(C)(=O)=O + [H],95.2
C-H,COC(=O)CC(=O)S[CH]S(C)(=O)=O + [H],98.1
C-H,[CH2]S(=O)(=O)CSC(=O)CC(=O)OC + [H],105.3

### CC(=O)c1ccncc1S

bond,radicals formed,bond dissociation enthalpy (kcal/mol)
C-C,[CH3] + O=[C]c1ccncc1S,85.2
C-C,C[C]=O + Sc1[c]ccnc1,95.9
C-S,CC(=O)c1[c]cncc1 + [SH],86.5
C-H,[CH2]C(=O)c1ccncc1S + [H],96.3
C-H,CC(=O)c1[c]cncc1S + [H],111.3
C-H,CC(=O)c1c[c]ncc1S + [H],108.9
C-H,CC(=O)c1ccn[c]c1S + [H],107.6
S-H,CC(=O)c1ccncc1[S] + [H],82.5

### CC(=O)NC1COC1=O

bond,radicals formed,bond dissociation enthalpy (kcal/mol)
C-C,[CH3] + O=[C]NC1COC1=O,90.3
C-N,C[C]=O + [NH]C1COC1=O,95.0
C-N,CC([NH])=O + O=C1[CH]CO1,94.2
C-H,[CH2]C(=O)NC1COC1=O + [H],98.5
N-H,CC(=O)[N]C1COC1=O + [H],106.6
C-H,CC(=O)N[C]1COC1=O + [H],89.1
C-H,CC(=O)NC1[CH]OC1=O + [H],102.7

### CSCS(N)(=O)=O

bond,radicals formed,bond dissociation enthalpy (kcal/mol)
C-S,[CH3] + NS(=O)(=O)C[S],76.0
C-S,C[S] + [CH2]S(N)(=O)=O,75.5
C-S,[CH2]SC + N[S](=O)=O,67.2
N-S,CSC[S](=O)=O + [NH2],77.7
C-H,[CH2]SCS(N)(=O)=O + [H],95.8
C-H,CS[CH]S(N)(=O)=O + [H],93.4
N-H,CSCS([NH])(=O)=O + [H],108.6